Bond strengths (calculated, isolated molecules, 298.15 K, from a machine-learned potential, ±0.6 kcal/mol)

Cc1ccc(NC(C(=O)O)S(C)=O)cc1:

bond,radicals formed,bond dissociation enthalpy (kcal/mol)
C-O,Cc1ccc(NC([C]=O)S(C)=O)cc1 + [OH],115.5
C-H,Cc1[c]cc(NC(C(=O)O)S(C)=O)cc1 + [H],112.7
C-H,Cc1c[c]c(NC(C(=O)O)S(C)=O)cc1 + [H],112.5
C-C,[CH3] + CS(=O)C(Nc1cc[c]cc1)C(=O)O,104.1
C-N,Cc1cc[c]cc1 + CS(=O)C([NH])C(=O)O,102.7
C-H,[CH2]S(=O)C(Nc1ccc(C)cc1)C(=O)O + [H],101.9
O-H,Cc1ccc(NC(C([O])=O)S(C)=O)cc1 + [H],99.3
N-H,Cc1ccc([N]C(C(=O)O)S(C)=O)cc1 + [H],92.0
C-H,[CH2]c1ccc(NC(C(=O)O)S(C)=O)cc1 + [H],88.8
C-H,Cc1ccc(N[C](C(=O)O)S(C)=O)cc1 + [H],85.4
C-C,Cc1ccc(N[CH]S(C)=O)cc1 + O=[C]O,83.0
C-N,Cc1ccc([NH])cc1 + CS(=O)[CH]C(=O)O,72.6
C-S,Cc1ccc(NC([S]=O)C(=O)O)cc1 + [CH3],59.6
C-S,Cc1ccc(N[CH]C(=O)O)cc1 + C[S]=O,35.6

CCc1ncc([N+](=O)[O-])cn1:

bond,radicals formed,bond dissociation enthalpy (kcal/mol)
C-H,CCc1n[c]c([N+](=O)[O-])cn1 + [H],108.4
C-C,[CH2]C + O=[N+]([O-])c1cn[c]nc1,103.7
C-H,[CH2]Cc1ncc([N+](=O)[O-])cn1 + [H],102.3
C-H,C[CH]c1ncc([N+](=O)[O-])cn1 + [H],87.4
C-C,[CH3] + [CH2]c1ncc([N+](=O)[O-])cn1,80.1
C-N,CCc1nc[c]cn1 + O=[N+][O-],71.7

CS(=O)(=O)c1cc2ccc(O)cc2o1:

bond,radicals formed,bond dissociation enthalpy (kcal/mol)
C-H,CS(=O)(=O)c1[c]c2ccc(O)cc2o1 + [H],121.8
C-H,CS(=O)(=O)c1cc2ccc(O)[c]c2o1 + [H],116.4
C-H,CS(=O)(=O)c1cc2[c]cc(O)cc2o1 + [H],114.1
C-H,CS(=O)(=O)c1cc2c[c]c(O)cc2o1 + [H],114.0
C-O,CS(=O)(=O)c1cc2cc[c]cc2o1 + [OH],111.5
C-H,[CH2]S(=O)(=O)c1cc2ccc(O)cc2o1 + [H],104.1
C-S,C[S](=O)=O + Oc1ccc2c[c]oc2c1,86.2
O-H,CS(=O)(=O)c1cc2ccc([O])cc2o1 + [H],85.9
C-S,[CH3] + O=[S](=O)c1cc2ccc(O)cc2o1,73.3

CC(=O)OCS(=O)(=O)NCC(C)C:

bond,radicals formed,bond dissociation enthalpy (kcal/mol)
C-H,[CH2]C(C)CNS(=O)(=O)COC(C)=O + [H],102.0
N-H,CC(=O)OCS(=O)(=O)[N]CC(C)C + [H],101.7
C-O,C[C]=O + CC(C)CNS(=O)(=O)C[O],100.2
C-H,CC(=O)O[CH]S(=O)(=O)NCC(C)C + [H],99.3
C-H,[CH2]C(=O)OCS(=O)(=O)NCC(C)C + [H],98.8
C-H,C[C](C)CNS(=O)(=O)COC(C)=O + [H],97.7
C-C,[CH3] + CC(C)CNS(=O)(=O)CO[C]=O,96.4
C-H,CC(=O)OCS(=O)(=O)N[CH]C(C)C + [H],94.7
C-N,CC(=O)OCS([NH])(=O)=O + [CH2]C(C)C,92.2
C-C,C[CH]CNS(=O)(=O)COC(C)=O + [CH3],89.3
C-O,CC([O])=O + [CH2]S(=O)(=O)NCC(C)C,87.3
C-C,[CH2]NS(=O)(=O)COC(C)=O + C[CH]C,84.0
N-S,CC(=O)OC[S](=O)=O + CC(C)C[NH],75.3
C-S,[CH2]OC(C)=O + CC(C)CN[S](=O)=O,69.8